## Calculated conformers of CCc1ncccc1SC (gas phase, atoms numbered as in the SMILES, hydrogens last, from a machine-learned potential, ±0.1 kcal/mol)

| conformer | shape | ΔE (kcal/mol) |
| --- | --- | --- |
| 1 | C1-C2-C3-N4 90°; C7-C8-S9-C10 95° | 0.00 |
| 2 | C1-C2-C3-N4 94°; C7-C8-S9-C10 -67° | 0.34 |
| 3 | C1-C2-C3-N4 0°; C7-C8-S9-C10 97° | 0.77 |